Calculated effects of one substituent (gas phase, 298.15 K, ±2 kJ/mol):

Bond dissociation enthalpy:

| substituent | molecule | product | bond dissociation enthalpy (kJ/mol) |
| --- | --- | --- | --- |
| tert-butyl | CC(C)(C)C(Br)CCO | CC(C)(C)[C](Br)CCO + [H] | 409.8 |
| acetamido | CC(=O)NC(Br)CCO | CC(=O)N[C](Br)CCO + [H] | 410.7 |
| 4-methoxyphenyl | COc1ccc(C(Br)CCO)cc1 | COc1ccc([C](Br)CCO)cc1 + [H] | 370.0 |
| fluoromethyl | OCCC(Br)CF | OCC[C](Br)CF + [H] | 403.7 |
| methyl | CC(Br)CCO | C[C](Br)CCO + [H] | 407.6 |
| ethyl | CCC(Br)CCO | CC[C](Br)CCO + [H] | 406.8 |
| H | OCCCBr | OCC[CH]Br + [H] | 416.2 |

| substituent | molecule | product | bond dissociation enthalpy (kJ/mol) |
| --- | --- | --- | --- |
| H | carbamoylbenzene, NC(=O)c1ccccc1 | NC(=O)c1[c]cccc1 + [H] | 463.5 |
| acetyl | CC(=O)c1cccc(C(N)=O)c1 | CC(=O)c1[c]c(C(N)=O)ccc1 + [H] | 463.4 |
| chloromethyl | NC(=O)c1cccc(CCl)c1 | NC(=O)c1[c]c(CCl)ccc1 + [H] | 466.5 |
| methyl | Cc1cccc(C(N)=O)c1 | Cc1[c]c(C(N)=O)ccc1 + [H] | 463.4 |
| benzyl | NC(=O)c1cccc(Cc2ccccc2)c1 | NC(=O)c1[c]c(Cc2ccccc2)ccc1 + [H] | 464.9 |
| carbamoyl | NC(=O)c1cccc(C(N)=O)c1 | NC(=O)c1[c]c(C(N)=O)ccc1 + [H] | 462.2 |
| methoxymethyl | COCc1cccc(C(N)=O)c1 | COCc1[c]c(C(N)=O)ccc1 + [H] | 464.8 |
| formyl | NC(=O)c1cccc(C=O)c1 | NC(=O)c1[c]c(C=O)ccc1 + [H] | 469.2 |

Deprotonation enthalpy:

| substituent | molecule | product | deprotonation enthalpy (kJ/mol) |
| --- | --- | --- | --- |
| difluoromethyl | N#Cc1cc(C(F)F)[nH]n1 | N#Cc1cc(C(F)F)[n-]n1 | 1362.8 |
| methylthio | CSc1cc(C#N)n[nH]1 | CSc1cc(C#N)n[n-]1 | 1385.3 |
| mercapto | N#Cc1cc(S)[nH]n1 | N#Cc1cc(S)[n-]n1 | 1377.2 |
| tert-butyl | CC(C)(C)c1cc(C#N)n[nH]1 | CC(C)(C)c1cc(C#N)n[n-]1 | 1399.3 |
| methylsulfonyl | CS(=O)(=O)c1cc(C#N)n[nH]1 | CS(=O)(=O)c1cc(C#N)n[n-]1 | 1327.8 |
| bromo | N#Cc1cc(Br)[nH]n1 | N#Cc1cc(Br)[n-]n1 | 1358.6 |
| oxiranyl | N#Cc1cc(C2CO2)[nH]n1 | N#Cc1cc(C2CO2)[n-]n1 | 1385.0 |
| acetyl | CC(=O)c1cc(C#N)n[nH]1 | CC(=O)c1cc(C#N)n[n-]1 | 1359.1 |